A relaxed molecule, computed positions (Å). Atoms in the order of the SMILES, hydrogens last

**C#CNC(=O)Nc1ccccc1**

atom x y z
C1 4.160 0.744 0.212
C2 3.273 1.389 -0.289
N3 2.243 2.058 -0.828
C4 0.904 1.647 -0.808
O5 0.056 2.332 -1.337
N6 0.714 0.466 -0.161
C7 -0.499 -0.214 0.043
C8 -0.434 -1.413 0.755
C9 -1.583 -2.146 1.003
C10 -2.814 -1.692 0.541
C11 -2.874 -0.500 -0.168
C12 -1.728 0.248 -0.425
H13 4.957 0.194 0.645
H14 2.397 2.929 -1.305
H15 1.537 0.030 0.223
H16 0.524 -1.769 1.117
H17 -1.516 -3.071 1.556
H18 -3.713 -2.261 0.732
H19 -3.825 -0.137 -0.533
H20 -1.780 1.172 -0.974

Bonds of each atom but hydrogen, with their lengths:
C1: C2 1.206, H13 1.061
C2: C1 1.206, N3 1.341
N3: C2 1.341, C4 1.401, H14 1.005
C4: N3 1.401, O5 1.212, N6 1.360
O5: C4 1.212
N6: C4 1.360, C7 1.405, H15 1.007
C7: N6 1.405, C8 1.396, C12 1.394
C8: C7 1.396, C9 1.385, H16 1.084
C9: C8 1.385, C10 1.391, H17 1.080
C10: C9 1.391, C11 1.388, H18 1.081
C11: C10 1.388, C12 1.392, H19 1.081
C12: C7 1.394, C11 1.392, H20 1.076

Double bond: C4=O5
Triple bond: C1#C2
Aromatic bonds: C7:C8, C7:C12, C8:C9, C9:C10, C10:C11, C11:C12